Computed isomers (gas phase, 298.15 K, ±0.3 kcal/mol)

**C9H16BF3NO7P**

isomer: ΔH relative to the lowest isomer listed (kcal/mol)
COC(=O)[C@H](OC(F)(F)F)[P@](C)N[C@@]1(O)C[C@]1(OC)B(O)O: 3.4
COC(=O)[C@H](OC(F)(F)F)[P@@](C)N[C@]1(O)C[C@]1(OC)B(O)O: 1.1
COC(=O)[C@H](OC(F)(F)F)[P@](C)N[C@]1(O)C[C@]1(OC)B(O)O: 0.6
COC(=O)[C@H](OC(F)(F)F)[P@](C)N[C@@]1(O)C[C@@]1(OC)B(O)O: 0.0

**C5H8N2O4S**

CS(=O)(=O)CC(=O)/N=C\C(N)=O: 1.8
CS(=O)(=O)CC(=O)/N=C/C(N)=O: 0.0

**C8H5BN2O2S**

C#C/C(=C\B(O)O)c1nc(C#C)ns1: 7.3
C#C/C(=C/B(O)O)c1nc(C#C)ns1: 0.0

**C15H23N5O**

C[C@]12CC[C@H](NC(=O)c3cnncc3CN)[C@@H]1CCNC2: 5.4
C[C@]12CC[C@@H](NC(=O)c3cnncc3CN)[C@@H]1CCNC2: 2.9
C[C@]12CC[C@@H](NC(=O)c3cnncc3CN)[C@H]1CCNC2: 1.3
C[C@]12CC[C@H](NC(=O)c3cnncc3CN)[C@H]1CCNC2: 0.0